**Enthalpies of isomers, calculated (isolated molecules, 298.15 K)**

**C12H7F2N3 (±0.7 kcal/mol)**

| isomer | relative enthalpy (kcal/mol) |
| --- | --- |
| N#Cc1ccc(-c2ccnc(C(F)F)n2)cc1 | 2.6 |
| N#Cc1ccc(-c2nccc(C(F)F)n2)cc1 | 0.0 |

**C10H10FNO2 (±0.2 kcal/mol)**

| isomer | relative enthalpy (kcal/mol) |
| --- | --- |
| O=[N+]([O-])c1ccc(/C=C\CCF)cc1 | 1.6 |
| O=[N+]([O-])c1ccc(/C=C/CCF)cc1 | 0.0 |